# Reaction enthalpies from bond strengths (computed, gas phase, 298.15 K, bond dissociation enthalpies in kJ/mol, ±2 kJ/mol)

CC(=O)OC(CN)Cc1ccc(N)cc1 + hydrogen chloride (Cl) -> CC(=O)OC(Cl)(CN)Cc1ccc(N)cc1 + hydrogen ([H][H]): ΔH 63.5 kJ/mol
  broken: C-H in CC(=O)OC(CN)Cc1ccc(N)cc1 419.1, Cl-H in hydrogen chloride (Cl) 431.1
  formed: C-Cl in CC(=O)OC(Cl)(CN)Cc1ccc(N)cc1 351.3, H-H in hydrogen ([H][H]) 435.4

CC(C)(CC1CC1)C(=O)O + chlorine (ClCl) -> CC(Cl)(CC1CC1)C(=O)O + chloromethane (CCl): ΔH -80.5 kJ/mol
  broken: C-C in CC(C)(CC1CC1)C(=O)O 336.2, Cl-Cl in chlorine (ClCl) 242.0
  formed: C-Cl in CC(Cl)(CC1CC1)C(=O)O 309.0, C-Cl in chloromethane (CCl) 349.7